Computed conformers (gas phase, atoms numbered as in the SMILES, hydrogens last, from a machine-learned potential, ±0.4 kJ/mol)

COC(=O)CO[C@@H](COC(=O)[C@@H]1CC[C@@H]1C(C)=O)c1ncn[nH]1:

conformer  shape                                                                                                                      relative energy (kJ/mol)
1          C1-O2-C3-O4 -2°; O2-C3-C5-O6 157°; C3-C5-O6-C7 129°; C5-O6-C7-C8 169°; O6-C7-C8-O9 -175°; hydrogen bond N23-H···O4 2.06 Å  0.00
2          C1-O2-C3-O4 0°; O2-C3-C5-O6 178°; C3-C5-O6-C7 -76°; C5-O6-C7-C8 154°; O6-C7-C8-O9 -61°                                     5.01
3          C1-O2-C3-O4 0°; O2-C3-C5-O6 -180°; C3-C5-O6-C7 -75°; C5-O6-C7-C8 151°; O6-C7-C8-O9 160°                                    8.75
4          C1-O2-C3-O4 1°; O2-C3-C5-O6 5°; C3-C5-O6-C7 73°; C5-O6-C7-C8 112°; O6-C7-C8-O9 167°                                        10.83
5          C1-O2-C3-O4 0°; O2-C3-C5-O6 18°; C3-C5-O6-C7 -159°; C5-O6-C7-C8 165°; O6-C7-C8-O9 -59°                                     12.29

COC(=O)CO[C@@H](COC(=O)[C@@H]1CC[C@H]1C(C)=O)c1ncn[nH]1:

conformer  shape                                                                                                                     relative energy (kJ/mol)
1          C1-O2-C3-O4 0°; O2-C3-C5-O6 -173°; C3-C5-O6-C7 -73°; C5-O6-C7-C8 149°; O6-C7-C8-O9 56°; hydrogen bond N23-H···O11 1.94 Å  0.00
2          C1-O2-C3-O4 -1°; O2-C3-C5-O6 6°; C3-C5-O6-C7 -166°; C5-O6-C7-C8 79°; O6-C7-C8-O9 54°                                      6.26
3          C1-O2-C3-O4 3°; O2-C3-C5-O6 -175°; C3-C5-O6-C7 62°; C5-O6-C7-C8 59°; O6-C7-C8-O9 -79°                                     11.92
4          C1-O2-C3-O4 2°; O2-C3-C5-O6 -162°; C3-C5-O6-C7 -63°; C5-O6-C7-C8 -162°; O6-C7-C8-O9 68°                                   13.54
5          C1-O2-C3-O4 0°; O2-C3-C5-O6 -173°; C3-C5-O6-C7 -75°; C5-O6-C7-C8 162°; O6-C7-C8-O9 -68°                                   17.37

COC(=O)CO[C@@H](COC(=O)[C@H]1CC[C@H]1C(C)=O)c1ncn[nH]1:

conformer  shape                                                                                                                         relative energy (kJ/mol)
1          C1-O2-C3-O4 -1°; O2-C3-C5-O6 -179°; C3-C5-O6-C7 77°; C5-O6-C7-C8 99°; O6-C7-C8-O9 -163°; hydrogen bond N23-H···O4 2.06 Å      0.00
2          C1-O2-C3-O4 -2°; O2-C3-C5-O6 154°; C3-C5-O6-C7 131°; C5-O6-C7-C8 158°; O6-C7-C8-O9 -71°; hydrogen bond N23-H···O4 1.95 Å      9.82
3          C1-O2-C3-O4 1°; O2-C3-C5-O6 18°; C3-C5-O6-C7 85°; C5-O6-C7-C8 110°; O6-C7-C8-O9 -65°                                          20.23
4          C1-O2-C3-O4 0°; O2-C3-C5-O6 -174°; C3-C5-O6-C7 -169°; C5-O6-C7-C8 -179°; O6-C7-C8-O9 -147°; hydrogen bond N23-H···O18 1.94 Å  24.24
5          C1-O2-C3-O4 0°; O2-C3-C5-O6 -178°; C3-C5-O6-C7 76°; C5-O6-C7-C8 105°; O6-C7-C8-O9 -56°; hydrogen bond N23-H···O4 2.04 Å       27.82